## Computed deprotonation enthalpies (isolated molecules, 298.15 K, ±0.6 kcal/mol)

### COCCCB(O)O

ion formed     atom  deprotonation enthalpy (kcal/mol)
COCCCB([O-])O  O     359.7

### C#CCC(N)(O)CC=C

ion formed           atom  deprotonation enthalpy (kcal/mol)
C#CCC(N)([O-])CC=C   O     363.1
[C-]#CCC(N)(O)CC=C   C     368.8
C#CCC([NH-])(O)CC=C  N     376.1

### OB(O)C1NSCC1N(Cn1cnnc1Br)C(F)F

ion formed                         atom  deprotonation enthalpy (kcal/mol)
[O-]B(O)C1NSCC1N(Cn1cnnc1Br)C(F)F  O     330.6
OB(O)C1[N-]SCC1N(Cn1cnnc1Br)C(F)F  N     351.6

### Cc1cc2cccc(CN)c2[nH]1

ion formed             atom  deprotonation enthalpy (kcal/mol)
Cc1cc2cccc(CN)c2[n-]1  N     347.6

### C#Cc1cccc2cc(C(C)(C)C)[nH]c12

ion formed                        atom  deprotonation enthalpy (kcal/mol)
C#Cc1cccc2cc(C(C)(C)C)[n-]c12     N     345.5
[C-]#Cc1cccc2cc(C(C)(C)C)[nH]c12  C     366.6

### CC(=O)NC1CCCC(S(C)(=O)=O)N1

ion formed                        atom  deprotonation enthalpy (kcal/mol)
CC(=O)[N-]C1CCCC(S(C)(=O)=O)N1    N     345.3
[CH2-]S(=O)(=O)C1CCCC(NC(C)=O)N1  C     353.9
CC(=O)NC1CCC[C-](S(C)(=O)=O)N1    C     362.7
[CH2-]C(=O)NC1CCCC(S(C)(=O)=O)N1  C     365.0

### CC(=O)C(C)CCc1ccccc1

ion formed                 atom  deprotonation enthalpy (kcal/mol)
[CH2-]C(=O)C(C)CCc1ccccc1  C     362.3
CC(=O)[C-](C)CCc1ccccc1    C     364.8

### CC(=O)c1csc(-c2ccccc2)n1

ion formed                     atom  deprotonation enthalpy (kcal/mol)
[CH2-]C(=O)c1csc(-c2ccccc2)n1  C     360.1

### O=C(O)C(S)c1ccccc1

ion formed             atom  deprotonation enthalpy (kcal/mol)
O=C(O)C([S-])c1ccccc1  S     328.9
O=C([O-])C(S)c1ccccc1  O     331.3
O=C(O)[C-](S)c1ccccc1  C     341.4

### N#Cc1cccc(S(=O)(=O)NCN)c1

ion formed                    atom  deprotonation enthalpy (kcal/mol)
N#Cc1cccc(S(=O)(=O)[N-]CN)c1  N     332.5